# Reaction thermochemistry (computed, isolated molecules, 298.15 K, ±3 kJ/mol)

reaction: reaction enthalpy (kJ/mol)
C#Cc1ncc([N+](=O)[O-])cn1 + C (methane) = C#C (acetylene) + Cc1ncc([N+](=O)[O-])cn1: 2.9
C#Cc1ncc([N+](=O)[O-])cn1 + 3 [H][H] (hydrogen) = C#Cc1ncc(N)cn1 + 2 O (water): -477.2
C#Cc1ncc([N+](=O)[O-])cn1 + O[N+](=O)[O-] (nitric acid) = C#Cc1ncc([N+](=O)[O-])c([N+](=O)[O-])n1 + O (water): -73.2
C#Cc1ncc([N+](=O)[O-])cn1 + [H][H] (hydrogen) = C=Cc1ncc([N+](=O)[O-])cn1: -199.4
C#Cc1ncc([N+](=O)[O-])cn1 + ClCl (chlorine) = C#Cc1ncc([N+](=O)[O-])c(Cl)n1 + Cl (hydrogen chloride): -101.7